# Isomers, calculated (gas phase, 298.15 K)

## C11H9NO2 (±3 kJ/mol)

| isomer | enthalpy above the lowest of these (kJ/mol) |
| --- | --- |
| COC(=O)c1cccc2ccncc12 | 0 |
| CC(=O)CC(=O)c1ccc(C#N)cc1 | 45 |
| O=Cc1coc(Cc2ccccc2)n1 | 76 |
| N#Cc1ccc(C(=O)/C=C/CO)cc1 | 118 |
| N#Cc1ccc(CC(=C=O)CO)cc1 | 142 |
| C(=C\c1ccco1)/C=N/c1ccco1 | 216 |
| C#CC(=O)/C=C/[C@@H](O)c1ccncc1 | 298 |
| C=C[C@@H]1C=C1c1ccc([N+](=O)[O-])cc1 | 548 |

## C8H15NO (±0.8 kJ/mol)

| isomer | enthalpy above the lowest of these (kJ/mol) |
| --- | --- |
| C=C(C)/C=C/N(C)CCO | 0 |
| C=C(C)/C=C\N(C)CCO | 25 |

## C17H25F2N3OS (±1.4 kJ/mol)

| isomer | enthalpy above the lowest of these (kJ/mol) |
| --- | --- |
| Cc1cccc(C[C@@]23NOC[C@@H]2C[C@@H](C(F)F)CSC[C@H]3CN)n1 | 0 |
| Cc1cccc(C[C@@]23NOC[C@@H]2C[C@H](C(F)F)CSC[C@H]3CN)n1 | 9 |
| Cc1cccc(C[C@@]23NOC[C@@H]2C[C@@H](C(F)F)CSC[C@@H]3CN)n1 | 10 |

## C6H10N2O (±1.7 kJ/mol)

| isomer | enthalpy above the lowest of these (kJ/mol) |
| --- | --- |
| C[C@@H](CC#N)CC(N)=O | 0 |
| CC(=O)C[C@@](C)(N)C#N | 72 |
| NCc1ccc(CO)[nH]1 | 95 |
| CCCC(=N)OCC#N | 119 |
| C[C@@H]1CN(C#N)CCO1 | 149 |
| NCCC#CCC(N)=O | 156 |
| C#CC[C@@H](N)C(=O)NC | 183 |
| C#CC/N=C(\CN)OC | 311 |